Conformers (computed, gas phase, atoms numbered as in the SMILES, hydrogens last, from a machine-learned potential, ±0.004 eV)

CC(=O)c1cccc(/N=C(\C=N\O)c2cccnc2)c1Br:

conformer  shape                                                                                                  ΔE (eV)
1          C1-C2-C4-C5 131°; C7-C8-N9-C10 -108°; N9-C10-C11-N12 -162°; C11-N12-O13-H29 -179°; N9-C10-C14-C15 32°  0.000
2          C1-C2-C4-C5 133°; C7-C8-N9-C10 68°; N9-C10-C11-N12 -156°; C11-N12-O13-H29 -180°; N9-C10-C14-C15 28°    0.002
3          C1-C2-C4-C5 134°; C7-C8-N9-C10 -65°; N9-C10-C11-N12 156°; C11-N12-O13-H29 180°; N9-C10-C14-C15 -27°    0.007
4          C1-C2-C4-C5 -112°; C7-C8-N9-C10 -67°; N9-C10-C11-N12 156°; C11-N12-O13-H29 -180°; N9-C10-C14-C15 -26°  0.010
5          C1-C2-C4-C5 133°; C7-C8-N9-C10 66°; N9-C10-C11-N12 -157°; C11-N12-O13-H29 -179°; N9-C10-C14-C15 -149°  0.011

OCC[C@@H](CO)NNc1ncnc2c1NCCC2:

conformer  shape                                                                                                                                                          ΔE (eV)
1          H19-O1-C2-C3 -45°; O1-C2-C3-C4 70°; C2-C3-C4-C5 171°; C3-C4-C5-O6 60°; C4-C5-O6-H27 79°; hydrogen bond O6-H···N10 1.97 Å                                       0.000
2          H19-O1-C2-C3 -172°; O1-C2-C3-C4 87°; C2-C3-C4-C5 -173°; C3-C4-C5-O6 -177°; C4-C5-O6-H27 -79°; hydrogen bond O6-H···N10 1.93 Å; hydrogen bond N8-H···O1 2.08 Å  0.107
3          H19-O1-C2-C3 28°; O1-C2-C3-C4 -83°; C2-C3-C4-C5 42°; C3-C4-C5-O6 57°; C4-C5-O6-H27 68°; hydrogen bond O1-H···O6 1.92 Å; hydrogen bond O6-H···N10 2.03 Å        0.185
4          H19-O1-C2-C3 47°; O1-C2-C3-C4 -63°; C2-C3-C4-C5 -58°; C3-C4-C5-O6 -58°; C4-C5-O6-H27 -178°                                                                     0.205
5          H19-O1-C2-C3 -64°; O1-C2-C3-C4 -73°; C2-C3-C4-C5 63°; C3-C4-C5-O6 -78°; C4-C5-O6-H27 74°; hydrogen bond O6-H···O1 1.87 Å; hydrogen bond N7-H···N10 2.16 Å      0.240

CC#CC/C=C/c1ccc([N+](=O)[O-])cc1:

conformer  shape                                                    ΔE (eV)
1          C3-C4-C5-C6 0°; C5-C6-C7-C8 -10°; C9-C10-N11-O12 0°      0.000
2          C3-C4-C5-C6 124°; C5-C6-C7-C8 14°; C9-C10-N11-O12 0°     0.034
3          C3-C4-C5-C6 124°; C5-C6-C7-C8 -9°; C9-C10-N11-O12 -179°  0.035
4          C3-C4-C5-C6 -123°; C5-C6-C7-C8 9°; C9-C10-N11-O12 179°   0.035

C=C(C1CC1)S(C)(=O)=O:

conformer  shape                               ΔE (eV)
1          C1-C2-C3-C4 -86°; C1-C2-S6-C7 112°  0.000
2          C1-C2-C3-C4 19°; C1-C2-S6-C7 112°   0.052